**Calculated torsional energies (gas phase, the rest relaxed at each angle, atoms numbered as in the SMILES, hydrogens last, ±0.4 kJ/mol)**

O=C1C[C@@H](O)CO1:

{"c3_c4_o5_h11_angle_degrees": -150, "torsional_energy_kj_per_mol": 1.5}
{"c3_c4_o5_h11_angle_degrees": -120, "torsional_energy_kj_per_mol": 2.2}
{"c3_c4_o5_h11_angle_degrees": -90, "torsional_energy_kj_per_mol": 0.3}
{"c3_c4_o5_h11_angle_degrees": -60, "torsional_energy_kj_per_mol": 0.9}
{"c3_c4_o5_h11_angle_degrees": -30, "torsional_energy_kj_per_mol": 5.1}
{"c3_c4_o5_h11_angle_degrees": 0, "torsional_energy_kj_per_mol": 7.0}
{"c3_c4_o5_h11_angle_degrees": 30, "torsional_energy_kj_per_mol": 4.4}
{"c3_c4_o5_h11_angle_degrees": 60, "torsional_energy_kj_per_mol": 3.0}
{"c3_c4_o5_h11_angle_degrees": 90, "torsional_energy_kj_per_mol": 6.5}
{"c3_c4_o5_h11_angle_degrees": 120, "torsional_energy_kj_per_mol": 9.5}
{"c3_c4_o5_h11_angle_degrees": 150, "torsional_energy_kj_per_mol": 5.9}
{"c3_c4_o5_h11_angle_degrees": 180, "torsional_energy_kj_per_mol": 1.4}

O=CC(=O)[SiH3]:

{"o1_c2_c3_o4_angle_degrees": -150, "torsional_energy_kj_per_mol": 3.5}
{"o1_c2_c3_o4_angle_degrees": -120, "torsional_energy_kj_per_mol": 13.8}
{"o1_c2_c3_o4_angle_degrees": -90, "torsional_energy_kj_per_mol": 25.5}
{"o1_c2_c3_o4_angle_degrees": -60, "torsional_energy_kj_per_mol": 28.0}
{"o1_c2_c3_o4_angle_degrees": -30, "torsional_energy_kj_per_mol": 26.8}
{"o1_c2_c3_o4_angle_degrees": 0, "torsional_energy_kj_per_mol": 26.4}
{"o1_c2_c3_o4_angle_degrees": 30, "torsional_energy_kj_per_mol": 26.8}
{"o1_c2_c3_o4_angle_degrees": 60, "torsional_energy_kj_per_mol": 28.0}
{"o1_c2_c3_o4_angle_degrees": 90, "torsional_energy_kj_per_mol": 25.5}
{"o1_c2_c3_o4_angle_degrees": 120, "torsional_energy_kj_per_mol": 13.8}
{"o1_c2_c3_o4_angle_degrees": 150, "torsional_energy_kj_per_mol": 3.5}
{"o1_c2_c3_o4_angle_degrees": 180, "torsional_energy_kj_per_mol": 0.0}

COc1ccc([C@@H]2CCCO2)cc1:

{"c1_o2_c3_c4_angle_degrees": -150, "torsional_energy_kj_per_mol": 5.1}
{"c1_o2_c3_c4_angle_degrees": -120, "torsional_energy_kj_per_mol": 11.9}
{"c1_o2_c3_c4_angle_degrees": -90, "torsional_energy_kj_per_mol": 12.0}
{"c1_o2_c3_c4_angle_degrees": -60, "torsional_energy_kj_per_mol": 11.0}
{"c1_o2_c3_c4_angle_degrees": -30, "torsional_energy_kj_per_mol": 4.4}
{"c1_o2_c3_c4_angle_degrees": 0, "torsional_energy_kj_per_mol": 0.0}
{"c1_o2_c3_c4_angle_degrees": 30, "torsional_energy_kj_per_mol": 4.4}
{"c1_o2_c3_c4_angle_degrees": 60, "torsional_energy_kj_per_mol": 11.2}
{"c1_o2_c3_c4_angle_degrees": 90, "torsional_energy_kj_per_mol": 12.5}
{"c1_o2_c3_c4_angle_degrees": 120, "torsional_energy_kj_per_mol": 11.4}
{"c1_o2_c3_c4_angle_degrees": 150, "torsional_energy_kj_per_mol": 4.9}
{"c1_o2_c3_c4_angle_degrees": 180, "torsional_energy_kj_per_mol": 0.6}

FC(F)(F)O[C@@H]1CS1:

{"f1_c2_o5_c6_angle_degrees": -150, "torsional_energy_kj_per_mol": 4.8}
{"f1_c2_o5_c6_angle_degrees": -120, "torsional_energy_kj_per_mol": 10.7}
{"f1_c2_o5_c6_angle_degrees": -90, "torsional_energy_kj_per_mol": 5.5}
{"f1_c2_o5_c6_angle_degrees": -60, "torsional_energy_kj_per_mol": 0.0}
{"f1_c2_o5_c6_angle_degrees": -30, "torsional_energy_kj_per_mol": 4.7}
{"f1_c2_o5_c6_angle_degrees": 0, "torsional_energy_kj_per_mol": 10.7}
{"f1_c2_o5_c6_angle_degrees": 30, "torsional_energy_kj_per_mol": 5.7}
{"f1_c2_o5_c6_angle_degrees": 60, "torsional_energy_kj_per_mol": 0.0}
{"f1_c2_o5_c6_angle_degrees": 90, "torsional_energy_kj_per_mol": 4.6}
{"f1_c2_o5_c6_angle_degrees": 120, "torsional_energy_kj_per_mol": 10.7}
{"f1_c2_o5_c6_angle_degrees": 150, "torsional_energy_kj_per_mol": 5.8}
{"f1_c2_o5_c6_angle_degrees": 180, "torsional_energy_kj_per_mol": 0.0}